Calculated deprotonation enthalpies (gas phase, 298.15 K, machine-learned potential, ±1.8 kJ/mol)

O=C(O)CC=CC[SiH3]:

ion formed: atom | deprotonation enthalpy (kJ/mol)
O=C([O-])CC=CC[SiH3]: O | 1414
O=C(O)[CH-]C=CC[SiH3]: C | 1468

OC=CC[SiH3]:

[O-]C=CC[SiH3]: O | 1469